**Heats of reaction (calculated, isolated molecules, 298.15 K, machine-learned potential, ±0.6 kcal/mol)**

reaction: type, reaction enthalpy (kcal/mol), Gibbs energy of reaction (kcal/mol)
- N#Cc1cc(C2CO2)[nH]n1 + C = C#N + Cc1cc(C2CO2)[nH]n1: exchange of groups with methane, 5.9, 4.9
- N#Cc1cc(CO)n[nH]1 + ClCl = N#Cc1[nH]nc(CO)c1Cl + Cl: chlorination of the aromatic ring, -24.8, -24.7
- N#Cc1cc(F)n[nH]1 + ClCl = N#Cc1[nH]nc(F)c1Cl + Cl: chlorination of the aromatic ring, -22.7, -22.4
- N#Cc1cc([N+](=O)[O-])[nH]n1 + O = NC(=O)c1cc([N+](=O)[O-])[nH]n1: addition of water to the C≡N bond, -24.1, -13.0